**Computed electron affinities of radicals (isolated molecules, 298.15 K, ±0.6 kcal/mol)**

radical,anion,electron affinity (kcal/mol)
[C]#Cc1cc(C(=O)O)nc(C#N)n1,[C-]#Cc1cc(C(=O)O)nc(C#N)n1,104.5
C#Cc1cc(C([O])=O)nc(C#N)n1,C#Cc1cc(C(=O)[O-])nc(C#N)n1,101.7